Tautomers, calculated (isolated molecules, 298.15 K, ±1.2 to 4 kJ/mol):

tautomer A: tautomer B; ΔH (A to B) (kJ/mol); ΔG (A to B) (kJ/mol)
C[Si](C)(C)C1NC(=O)C1[N+](=O)[O-]: C[Si](C)(C)C1NC(=O)C1=[N+]([O-])O; 47; 49
C[Si](C)(C)C1NC(=O)C1[N+](=O)[O-]: C[Si](C)(C)C1N=C(O)C1=[N+]([O-])O; 110; 110
C[Si](C)(C)C1NC(=O)C1[N+](=O)[O-]: C[Si](C)(C)C1NC(O)=C1[N+](=O)[O-]; 80; 82
C[Si](C)(C)C1NC(=O)C1[N+](=O)[O-]: C[Si](C)(C)C1N=C(O)C1[N+](=O)[O-]; 60; 60
O=S(=O)(Nc1cnc[nH]1)C12CCCC1CC(CCO)C2: O=S(=O)(Nc1c[nH]cn1)C12CCCC1CC(CCO)C2; -4; -3
C=C(C)C=CC(C=O)S(C)=O: CC(C)=CC=C(C=O)S(C)=O; -24; -24
C=C(C)C=CC(C=O)S(C)=O: C=C(C)C=CC(=CO)S(C)=O; -13; -8
CC(Cl)C(N)=O: CC(Cl)=C(N)O; 94; 91
CC(Cl)C(N)=O: CC(Cl)C(=N)O; 52; 53
CC(C)CC(=O)CC(C)C: CC(C)C=C(O)CC(C)C; 46; 44
C#CCc1cc(S)n[nH]1: C#CCC1=NNC(=S)C1; 30; 31
C#CCc1cc(S)n[nH]1: C#CCc1cc(S)[nH]n1; 0; 0
C#CCc1cc(S)n[nH]1: C#CCC1=NN=C(S)C1; 69; 68
C#CCc1cc(S)n[nH]1: C#CCc1cc(=S)[nH][nH]1; 47; 50